# Calculated bond strengths (isolated molecules, 298.15 K, from a machine-learned potential, ±0.5 kcal/mol)

## COc1cnc(Cl)cn1

| bond | radicals formed | bond dissociation enthalpy (kcal/mol) |
| --- | --- | --- |
| C-O | [CH3] + [O]c1cnc(Cl)cn1 | 71.7 |
| C-Cl | COc1cn[c]cn1 + [Cl] | 93.6 |
| C-H | [CH2]Oc1cnc(Cl)cn1 + [H] | 98.9 |
| C-O | C[O] + Clc1cn[c]cn1 | 104.8 |
| C-H | COc1[c]nc(Cl)cn1 + [H] | 108.6 |
| C-H | COc1cnc(Cl)[c]n1 + [H] | 109.4 |

## COc1cnc(N)cn1

| bond | radicals formed | bond dissociation enthalpy (kcal/mol) |
| --- | --- | --- |
| C-O | [CH3] + Nc1cnc([O])cn1 | 63.5 |
| N-H | COc1cnc([NH])cn1 + [H] | 90.5 |
| C-H | [CH2]Oc1cnc(N)cn1 + [H] | 98.1 |
| C-O | C[O] + Nc1cn[c]cn1 | 102.9 |
| C-N | COc1cn[c]cn1 + [NH2] | 104.2 |
| C-H | COc1cnc(N)[c]n1 + [H] | 107.1 |
| C-H | COc1[c]nc(N)cn1 + [H] | 108.0 |

## COc1cnc(O)cn1

| bond | radicals formed | bond dissociation enthalpy (kcal/mol) |
| --- | --- | --- |
| C-O | [CH3] + [O]c1cnc(O)cn1 | 67.5 |
| O-H | COc1cnc([O])cn1 + [H] | 89.5 |
| C-H | [CH2]Oc1cnc(O)cn1 + [H] | 98.4 |
| C-O | C[O] + Oc1cn[c]cn1 | 103.5 |
| C-H | COc1cnc(O)[c]n1 + [H] | 109.0 |
| C-H | COc1[c]nc(O)cn1 + [H] | 109.1 |
| C-O | COc1cn[c]cn1 + [OH] | 113.6 |